Effects of one substituent, computed (gas phase, 298.15 K, machine-learned potential, ±2 kJ/mol)

Bond dissociation enthalpy:

substituent: molecule, product, bond dissociation enthalpy (kJ/mol)
- methoxy: COc1ccc(C=[N+]=[N-])cc1, COc1c[c]c(C=[N+]=[N-])cc1 + [H], 473
- H: [N-]=[N+]=Cc1ccccc1, [N-]=[N+]=Cc1[c]cccc1 + [H], 473
- mercapto: [N-]=[N+]=Cc1ccc(S)cc1, [N-]=[N+]=Cc1[c]cc(S)cc1 + [H], 473
- hydroxy: [N-]=[N+]=Cc1ccc(O)cc1, [N-]=[N+]=Cc1[c]cc(O)cc1 + [H], 474
- carbamoyl: [N-]=[N+]=Cc1ccc(C(N)=O)cc1, [N-]=[N+]=Cc1[c]cc(C(N)=O)cc1 + [H], 474
- acetoxy: CC(=O)Oc1ccc(C=[N+]=[N-])cc1, CC(=O)Oc1c[c]c(C=[N+]=[N-])cc1 + [H], 474
- fluoro: [N-]=[N+]=Cc1ccc(F)cc1, [N-]=[N+]=Cc1[c]cc(F)cc1 + [H], 475
- nitro: [N-]=[N+]=Cc1ccc([N+](=O)[O-])cc1, [N-]=[N+]=Cc1[c]cc([N+](=O)[O-])cc1 + [H], 477

Deprotonation enthalpy:

substituent: molecule, product, deprotonation enthalpy (kJ/mol)
- carboxymethyl: CS(=O)(=O)CC(N)(C#N)CC(=O)O, CS(=O)(=O)CC([NH-])(C#N)CC(=O)O, 1475
- vinyl: C=CC(N)(C#N)CS(C)(=O)=O, C=CC([NH-])(C#N)CS(C)(=O)=O, 1494
- methoxycarbonyl: COC(=O)C(N)(C#N)CS(C)(=O)=O, COC(=O)C([NH-])(C#N)CS(C)(=O)=O, 1502
- H: CS(=O)(=O)CC(N)C#N, CS(=O)(=O)CC([NH-])C#N, 1508
- 4-aminophenyl: CS(=O)(=O)CC(N)(C#N)c1ccc(N)cc1, CS(=O)(=O)CC([NH-])(C#N)c1ccc(N)cc1, 1515
- methoxymethyl: COCC(N)(C#N)CS(C)(=O)=O, COCC([NH-])(C#N)CS(C)(=O)=O, 1526

Proton affinity:

substituent: molecule, product, proton affinity (kJ/mol)
- fluoro: CCCNCF, CCC[NH2+]CF, 885
- bromo: CCCNCBr, CCC[NH2+]CBr, 889
- methylsulfonyl: CCCNCS(C)(=O)=O, CCC[NH2+]CS(C)(=O)=O, 910
- mercapto: CCCNCS, CCC[NH2+]CS, 924
- acetoxy: CCCNCOC(C)=O, CCC[NH2+]COC(C)=O, 930
- carboxy: CCCNCC(=O)O, CCC[NH2+]CC(=O)O, 933
- ethynyl: C#CCNCCC, C#CC[NH2+]CCC, 934
- formyl: CCCNCC=O, CCC[NH2+]CC=O, 936
- methoxy: CCCNCOC, CCC[NH2+]COC, 937
- methylthio: CCCNCSC, CCC[NH2+]CSC, 938
- H: CCCNC, CCC[NH2+]C, 946
- methoxycarbonyl: CCCNCC(=O)OC, CCC[NH2+]CC(=O)OC, 951
- acetyl: CCCNCC(C)=O, CCC[NH2+]CC(C)=O, 956
- dimethylamino: CCCNCN(C)C, CCC[NH2+]CN(C)C, 960
- amino: CCCNCN, CCC[NH2+]CN, 962
- ethyl: CCCNCCC, CCC[NH2+]CCC, 963
- isopropyl: CCCNCC(C)C, CCC[NH2+]CC(C)C, 965
- acetamido: CCCNCNC(C)=O, CCC[NH2+]CNC(C)=O, 971
- benzyl: CCCNCCc1ccccc1, CCC[NH2+]CCc1ccccc1, 976
- aminomethyl: CCCNCCN, CCC[NH2+]CCN, 987